**Conformers (calculated, gas phase, atoms numbered as in the SMILES, hydrogens last, machine-learned potential, ±0.1 kcal/mol)**

**COCC[C@@H](CC=O)B(O)O**

conformer: shape, relative energy (kcal/mol)
- 1: C1-O2-C3-C4 178°; O2-C3-C4-C5 -62°; C3-C4-C5-C6 -45°; C4-C5-C6-C7 -58°; C5-C6-C7-O8 114°; hydrogen bond O10-H···O2 1.76 Å, 0.00
- 2: C1-O2-C3-C4 84°; O2-C3-C4-C5 55°; C3-C4-C5-C6 174°; C4-C5-C6-C7 -70°; C5-C6-C7-O8 -7°, 3.28
- 3: C1-O2-C3-C4 -177°; O2-C3-C4-C5 61°; C3-C4-C5-C6 137°; C4-C5-C6-C7 -65°; C5-C6-C7-O8 108°; hydrogen bond O11-H···O2 1.81 Å, 4.00
- 4: C1-O2-C3-C4 179°; O2-C3-C4-C5 175°; C3-C4-C5-C6 65°; C4-C5-C6-C7 -174°; C5-C6-C7-O8 -139°, 6.58

**COCC[C@@H](CC=O)C(=O)OC**

- 1: C1-O2-C3-C4 -169°; O2-C3-C4-C5 78°; C3-C4-C5-C6 -176°; C4-C5-C6-C7 -175°; C5-C6-C7-O8 2°, 0.00
- 2: C1-O2-C3-C4 -179°; O2-C3-C4-C5 70°; C3-C4-C5-C6 -72°; C4-C5-C6-C7 -72°; C5-C6-C7-O8 -5°, 0.59
- 3: C1-O2-C3-C4 -178°; O2-C3-C4-C5 68°; C3-C4-C5-C6 -73°; C4-C5-C6-C7 -70°; C5-C6-C7-O8 -6°, 0.59
- 4: C1-O2-C3-C4 -179°; O2-C3-C4-C5 -61°; C3-C4-C5-C6 85°; C4-C5-C6-C7 72°; C5-C6-C7-O8 4°, 0.69
- 5: C1-O2-C3-C4 -179°; O2-C3-C4-C5 -60°; C3-C4-C5-C6 173°; C4-C5-C6-C7 -67°; C5-C6-C7-O8 126°, 0.95

**COCC[C@@H](CC=O)S(C)(=O)=O**

- 1: C1-O2-C3-C4 175°; O2-C3-C4-C5 -72°; C3-C4-C5-C6 62°; C4-C5-C6-C7 -83°; C5-C6-C7-O8 -28°, 0.00
- 2: C1-O2-C3-C4 -177°; O2-C3-C4-C5 -50°; C3-C4-C5-C6 169°; C4-C5-C6-C7 -162°; C5-C6-C7-O8 16°, 0.87
- 3: C1-O2-C3-C4 179°; O2-C3-C4-C5 77°; C3-C4-C5-C6 -44°; C4-C5-C6-C7 -65°; C5-C6-C7-O8 -18°, 1.28
- 4: C1-O2-C3-C4 178°; O2-C3-C4-C5 51°; C3-C4-C5-C6 58°; C4-C5-C6-C7 -170°; C5-C6-C7-O8 15°, 1.58
- 5: C1-O2-C3-C4 -178°; O2-C3-C4-C5 64°; C3-C4-C5-C6 78°; C4-C5-C6-C7 -156°; C5-C6-C7-O8 34°, 1.64

**COc1ccc([C@@H](CC=O)CC(F)(F)F)cc1**

- 1: C1-O2-C3-C4 1°; C5-C6-C7-C8 120°; C6-C7-C8-C9 -164°; C7-C8-C9-O10 3°; C6-C7-C11-C12 66°, 0.00
- 2: C1-O2-C3-C4 0°; C5-C6-C7-C8 111°; C6-C7-C8-C9 -71°; C7-C8-C9-O10 -12°; C6-C7-C11-C12 158°, 0.09
- 3: C1-O2-C3-C4 1°; C5-C6-C7-C8 98°; C6-C7-C8-C9 74°; C7-C8-C9-O10 4°; C6-C7-C11-C12 170°, 0.36
- 4: C1-O2-C3-C4 0°; C5-C6-C7-C8 112°; C6-C7-C8-C9 -71°; C7-C8-C9-O10 -14°; C6-C7-C11-C12 66°, 0.49
- 5: C1-O2-C3-C4 -179°; C5-C6-C7-C8 132°; C6-C7-C8-C9 -53°; C7-C8-C9-O10 137°; C6-C7-C11-C12 169°, 0.81

**COc1ccc(C(CC=O)CC=O)cc1**

- 1: C1-O2-C3-C4 -179°; C5-C6-C7-C8 71°; C6-C7-C8-C9 71°; C7-C8-C9-O10 10°; C6-C7-C11-C12 -166°, 0.00
- 2: C1-O2-C3-C4 -179°; C5-C6-C7-C8 -68°; C6-C7-C8-C9 -165°; C7-C8-C9-O10 5°; C6-C7-C11-C12 59°, 0.49
- 3: C1-O2-C3-C4 0°; C5-C6-C7-C8 -113°; C6-C7-C8-C9 -180°; C7-C8-C9-O10 104°; C6-C7-C11-C12 -152°, 0.74
- 4: C1-O2-C3-C4 -180°; C5-C6-C7-C8 -104°; C6-C7-C8-C9 71°; C7-C8-C9-O10 15°; C6-C7-C11-C12 -55°, 1.00

**COc1ccc([C@@H](CC=O)CCC(C)=O)cc1**

- 1: C1-O2-C3-C4 180°; C5-C6-C7-C8 -61°; C6-C7-C8-C9 -155°; C7-C8-C9-O10 7°; C6-C7-C11-C12 168°, 0.00
- 2: C1-O2-C3-C4 1°; C5-C6-C7-C8 -49°; C6-C7-C8-C9 -155°; C7-C8-C9-O10 7°; C6-C7-C11-C12 167°, 0.16
- 3: C1-O2-C3-C4 179°; C5-C6-C7-C8 130°; C6-C7-C8-C9 -163°; C7-C8-C9-O10 4°; C6-C7-C11-C12 64°, 0.23
- 4: C1-O2-C3-C4 180°; C5-C6-C7-C8 -70°; C6-C7-C8-C9 -71°; C7-C8-C9-O10 -13°; C6-C7-C11-C12 58°, 0.52
- 5: C1-O2-C3-C4 -180°; C5-C6-C7-C8 110°; C6-C7-C8-C9 -70°; C7-C8-C9-O10 -12°; C6-C7-C11-C12 58°, 0.70